Molecules relaxed and distorted, calculated positions (Å). Atoms in the order of the SMILES, hydrogens last

C=C(C=O)CO/C=C/Oc1ccccc1

6.773 eV higher:
atom x y z
C1 -1.564 -1.627 4.269
C2 -0.423 -1.064 3.688
C3 0.572 -0.685 4.682
O4 1.447 -0.361 4.148
C5 -0.201 -0.883 2.343
O6 -1.393 -1.363 1.523
C7 -1.186 -1.250 0.371
C8 -0.084 -0.784 -0.558
O9 -0.072 -0.865 -1.856
C10 0.191 0.321 -2.429
C11 0.547 0.006 -3.721
C12 0.858 1.180 -4.523
C13 0.976 2.508 -3.996
C14 0.854 2.617 -2.556
C15 0.414 1.555 -1.912
H16 -1.765 -1.712 5.296
H17 -2.398 -1.986 3.664
H18 0.343 -1.027 5.596
H19 0.172 0.041 2.035
H20 0.534 -1.487 2.070
H21 -2.167 -1.541 -0.253
H22 0.692 -0.323 -0.016
H23 0.454 -0.837 -4.331
H24 1.132 1.007 -5.578
H25 1.391 3.473 -4.549
H26 0.834 3.663 -2.246
H27 0.135 1.642 -0.777

Relaxed:
atom x y z
C1 -1.625 -1.698 4.250
C2 -0.506 -1.164 3.751
C3 0.560 -0.741 4.676
O4 1.601 -0.243 4.309
C5 -0.232 -0.950 2.299
O6 -1.346 -1.380 1.546
C7 -1.227 -1.237 0.202
C8 -0.165 -0.780 -0.463
O9 -0.193 -0.825 -1.839
C10 0.223 0.299 -2.504
C11 0.501 0.134 -3.859
C12 0.914 1.224 -4.610
C13 1.053 2.478 -4.019
C14 0.768 2.629 -2.669
C15 0.347 1.545 -1.902
H16 -1.736 -1.816 5.320
H17 -2.432 -2.019 3.610
H18 0.350 -0.908 5.746
H19 -0.031 0.109 2.113
H20 0.665 -1.505 2.007
H21 -2.111 -1.565 -0.323
H22 0.755 -0.433 -0.016
H23 0.391 -0.847 -4.298
H24 1.130 1.092 -5.661
H25 1.376 3.324 -4.606
H26 0.865 3.599 -2.201
H27 0.104 1.676 -0.858

CSCCCC#N

Relaxed:
atom x y z
C1 2.291 1.135 -0.070
S2 1.488 -0.160 -1.030
C3 -0.222 0.417 -0.949
C4 -0.880 0.256 0.416
C5 -1.008 -1.206 0.844
C6 -1.891 -1.949 -0.055
N7 -2.592 -2.503 -0.790
H8 2.098 2.111 -0.512
H9 1.972 1.128 0.969
H10 3.359 0.937 -0.108
H11 -0.246 1.461 -1.263
H12 -0.760 -0.163 -1.698
H13 -0.304 0.785 1.175
H14 -1.869 0.714 0.387
H15 -1.406 -1.280 1.855
H16 -0.028 -1.683 0.830

0.671 eV higher:
atom x y z
C1 2.378 1.084 -0.084
S2 1.495 -0.210 -0.996
C3 -0.222 0.378 -0.925
C4 -0.957 0.229 0.396
C5 -1.006 -1.221 0.851
C6 -1.958 -1.973 -0.035
N7 -2.660 -2.531 -0.758
H8 2.119 2.127 -0.572
H9 1.984 1.120 0.960
H10 3.387 0.926 -0.022
H11 -0.272 1.456 -1.260
H12 -0.742 -0.166 -1.697
H13 -0.298 0.766 1.247
H14 -1.871 0.701 0.333
H15 -1.369 -1.331 1.844
H16 -0.102 -1.756 0.714